**Geometry (computed, isolated molecules, Å, at the energy minimum)**

38
C12H21NO4
H 0.7822 -2.9332 2.2667
H -2.1850 -2.7351 -1.0446
C -1.8043 0.7337 -1.3317
H 3.9519 0.5194 0.1523
C -1.0089 -2.0477 0.5579
N -0.3182 -0.9332 1.1652
C 0.5761 -0.1677 0.3099
O -0.1386 -3.1513 0.4209
O 2.5130 1.8793 -0.1948
C 2.9162 0.5165 -0.1780
H -3.1237 -0.4799 -0.1306
O 1.1977 4.1539 0.3923
H -1.9141 1.3402 0.7245
H -1.4037 2.6027 -0.3483
C 0.2768 -3.6859 1.6613
H 0.9685 5.0796 0.2399
H 1.0971 1.6345 -1.6785
C 2.0322 -0.3067 0.7377
O 0.3994 4.0426 -1.6980
C -2.4849 -0.6069 -1.0112
H -1.0164 0.5756 -2.0732
C -1.5984 -1.8398 -0.8349
C 0.1876 1.3080 0.2650
H -1.8218 -2.3060 1.2503
C 0.8941 3.5039 -0.7420
H -2.5496 1.3556 -1.8291
H -0.7933 -1.8379 -1.5719
H 0.9586 -4.5021 1.4405
H -3.1631 -0.8231 -1.8382
H 2.1412 0.0367 1.7682
H 2.8808 0.1153 -1.1991
C -1.2729 1.5395 -0.1375
H 0.3444 1.7332 1.2623
H -0.5796 -4.0744 2.2212
H -0.9581 -0.3454 1.6757
C 1.1875 2.0229 -0.6569
H 2.3238 -1.3574 0.6963
H 0.5053 -0.5594 -0.7095
SMILES: CO[C@@H]1CCCC[C@@H]2[C@@H](C(=O)O)OCC[C@H]2N1

38
C12H21NO4
H -1.4081 -0.9370 0.9026
C 0.8121 -0.6760 -3.5431
H 0.0471 1.7695 -1.0488
C -1.2904 0.0651 1.3266
H 3.0567 -1.1913 1.0575
C -2.2931 1.0306 0.6631
H -1.9368 1.8646 -2.0917
H -0.8197 -0.9141 -1.5688
H 0.2566 1.5515 1.4276
H -3.1177 1.1797 1.3613
H 0.7523 -1.6914 -3.1343
H -0.0438 -2.9845 3.5753
H 0.5618 0.2626 3.3772
C 0.7400 -1.6630 2.5159
H -2.6693 0.4324 -2.7836
H 4.0204 0.2565 1.3910
C 2.3465 0.5762 0.0569
O -0.3944 0.0222 -3.3356
C 0.1853 0.4682 1.2701
O 0.0453 -2.0227 3.6122
H 0.8473 -0.9185 -0.2303
H -1.8349 2.0150 0.5339
H 1.6535 -0.1585 -3.0788
C -0.7432 0.1095 -1.9620
H -3.1560 -0.4955 -0.5773
C -2.0961 0.7938 -1.9302
C -2.9080 0.5668 -0.6603
H 2.8706 0.3249 -0.8660
H 2.4011 1.6606 0.1864
C 0.8848 0.1602 -0.0577
C 0.9495 -0.1541 2.4493
H -1.5637 -0.0278 2.3808
O 1.1334 -2.4651 1.7074
C 3.0112 -0.1143 1.2299
H 0.9672 -0.7329 -4.6164
O 2.3264 0.1534 2.4538
N 0.2649 0.7969 -1.2024
H -3.8588 1.0864 -0.7915
SMILES: CO[C@@H]1CCCC[C@@H]2[C@H](CCO[C@@H]2C(=O)O)N1

38
C12H21NO4
H 4.5100 1.0969 -0.5853
C 0.9307 2.3662 -0.9867
C -1.1128 1.4368 0.2738
O 3.3199 -0.0173 0.7121
C -2.4967 -0.6858 -0.2015
H -2.0645 1.9577 0.3464
C 4.3983 0.0846 -0.1893
H 1.6120 -1.1376 1.4080
H -1.4018 -2.9582 -1.0243
C -0.3675 -2.3345 0.7586
H 5.2966 -0.1757 0.3622
H -4.2741 -1.3644 1.1128
O -2.7197 -2.0192 0.2432
H 2.0489 -0.1084 -0.8993
H -1.8916 -3.8419 0.4300
H -1.0988 2.3763 -1.6747
N 1.0995 -0.3789 0.9769
H 0.4841 -2.9772 0.5228
H 1.4172 2.2922 -1.9626
C -0.4567 1.7221 -1.0856
O -4.6524 -0.5065 0.8687
H 2.8565 2.2705 -0.0893
C 1.8788 1.8175 0.0837
H -0.5201 -2.3552 1.8400
H 4.2745 -0.6073 -1.0280
H 0.8112 3.4337 -0.7900
H -1.5738 -0.1463 1.6361
H -2.2856 -0.6801 -1.2770
H -0.4856 1.8245 1.0746
H 1.5714 2.1218 1.0835
C -3.8073 0.0598 -0.0014
C 2.0703 0.3036 0.1268
C -1.5972 -2.8667 0.0503
O -4.0597 1.0918 -0.5582
H 0.0834 -0.9421 -0.7747
C -1.3319 -0.0472 0.5726
C -0.0853 -0.9072 0.3118
H -0.3801 0.8017 -1.6673
SMILES: CO[C@@H]1CCCC[C@@H]2[C@H](CCO[C@H]2C(=O)O)N1

38
C12H21NO4
C 1.7564 1.1854 1.8800
C 0.3143 -0.6947 -0.4499
C 0.7012 2.1827 -2.8294
H -0.9365 0.9388 -0.7996
H 1.6427 -0.3428 3.3515
H 0.4616 -2.3594 -1.7918
H -0.1719 1.5353 -2.9571
O -3.0163 0.2112 -0.0043
H -0.6643 0.1125 2.1499
H 0.3521 3.1925 -2.5905
H 1.3979 -0.7360 -0.3608
H -2.1005 -0.7091 -1.9291
H 0.5159 2.6524 -0.3592
H 0.9168 1.8239 2.1683
C 0.9753 1.6726 -0.5384
H -3.7245 0.1327 2.1403
C -0.2600 -1.4661 0.7402
H -0.2796 -1.4313 2.8745
H 2.6029 1.5028 2.4921
C -1.5449 -1.6444 -1.8460
C -0.0549 -1.3974 -1.7560
H 0.2845 -0.8032 -2.6054
C -0.0041 -0.7507 2.0655
H 0.2446 -2.4379 0.7610
H -2.0261 -2.5674 1.2689
H -1.7884 -2.2637 -2.7063
C 2.1372 1.4688 0.4259
H 2.1461 -0.9460 1.7988
H 1.2553 2.2100 -3.7634
H 2.7349 2.3795 0.3811
N -0.0579 0.7063 -0.3642
O -3.1556 -0.6439 2.0553
O -2.0138 -2.3873 -0.7191
O 1.5752 1.6990 -1.8373
C 1.4374 -0.2662 2.2825
H 2.7827 0.6776 0.0393
C -1.7489 -1.8065 0.5401
C -2.6868 -0.6301 0.7923
SMILES: CO[C@@H]1CCCC[C@H]2[C@@H](C(=O)O)OCC[C@H]2N1